Bond dissociation enthalpy by substituent, calculated (gas phase, 298.15 K, ±1.9 kJ/mol):

| substituent | molecule | product | bond dissociation enthalpy (kJ/mol) |
| --- | --- | --- | --- |
| ethynyl | C#CCC(O)(OC)P(C)C | C#C[CH]C(O)(OC)P(C)C + [H] | 366.3 |
| formyl | COC(O)(CC=O)P(C)C | COC(O)([CH]C=O)P(C)C + [H] | 378.6 |
| hydroxy | COC(O)(CO)P(C)C | COC(O)([CH]O)P(C)C + [H] | 389.4 |
| 2-oxopropyl | COC(O)(CCC(C)=O)P(C)C | COC(O)([CH]CC(C)=O)P(C)C + [H] | 409.4 |
| H | COC(C)(O)P(C)C | [CH2]C(O)(OC)P(C)C + [H] | 419.4 |